## Conformers (calculated, isolated molecules, atoms numbered as in the SMILES, hydrogens last, ±0.1 kcal/mol)

### C=C/C=C(/C#N)C(=O)Cl

conformer: shape | ΔE (kcal/mol)
1: C1-C2-C3-C4 180°; C3-C4-C7-O8 0° | 0.00
2: C1-C2-C3-C4 180°; C3-C4-C7-O8 -147° | 3.34
3: C1-C2-C3-C4 -180°; C3-C4-C7-O8 -180° | 3.54
4: C1-C2-C3-C4 -44°; C3-C4-C7-O8 -44° | 6.36
5: C1-C2-C3-C4 -40°; C3-C4-C7-O8 120° | 6.90

### C=NOC(=O)CC(=C)C

1: C1-N2-O3-C4 -179°; N2-O3-C4-O5 -180°; O3-C4-C6-C7 -178°; C4-C6-C7-C8 -112° | 0.00
2: C1-N2-O3-C4 180°; N2-O3-C4-O5 1°; O3-C4-C6-C7 -177°; C4-C6-C7-C8 -113° | 0.02
3: C1-N2-O3-C4 178°; N2-O3-C4-O5 -3°; O3-C4-C6-C7 -96°; C4-C6-C7-C8 113° | 0.03
4: C1-N2-O3-C4 -176°; N2-O3-C4-O5 3°; O3-C4-C6-C7 -168°; C4-C6-C7-C8 -116° | 0.04
5: C1-N2-O3-C4 -175°; N2-O3-C4-O5 0°; O3-C4-C6-C7 -91°; C4-C6-C7-C8 115° | 0.05

### C1C[C@H]2C[C@H]3CCC[C@@H]3C[C@H]2C1

1: C2 on C3 equatorial; C6 on C5 equatorial; C8 on C9 equatorial; C12 on C11 axial | 0.00
2: differs in other angles | 6.05

### CN[C@H]1OCO[C@@H]1S(=O)(=O)Nc1nnsn1

1: C1-N2-C3-O4 68°; O6-C7-S8-O9 -52°; C7-S8-N11-C12 67°; S8-N11-C12-N13 172° | 0.00
2: C1-N2-C3-O4 62°; O6-C7-S8-O9 64°; C7-S8-N11-C12 -65°; S8-N11-C12-N13 144° | 0.62
3: C1-N2-C3-O4 66°; O6-C7-S8-O9 -63°; C7-S8-N11-C12 -64°; S8-N11-C12-N13 -179° | 0.83
4: C1-N2-C3-O4 67°; O6-C7-S8-O9 -64°; C7-S8-N11-C12 -92°; S8-N11-C12-N13 -159° | 0.97
5: C1-N2-C3-O4 65°; O6-C7-S8-O9 72°; C7-S8-N11-C12 -78°; S8-N11-C12-N13 30° | 1.12

### O=C(Nc1ccccc1)c1cccc2ccccc12

1: O1-C2-N3-C4 1°; C2-N3-C4-C5 11°; O1-C2-C10-C11 -132° | 0.00
2: O1-C2-N3-C4 2°; C2-N3-C4-C5 -177°; O1-C2-C10-C11 46° | 0.59
3: O1-C2-N3-C4 167°; C2-N3-C4-C5 -37°; O1-C2-C10-C11 124° | 2.41
4: O1-C2-N3-C4 173°; C2-N3-C4-C5 144°; O1-C2-C10-C11 -55° | 2.66

### COC/C=C/C=C\C=C\NC(C)=O

1: C1-O2-C3-C4 -69°; O2-C3-C4-C5 122°; C4-C5-C6-C7 -180°; C6-C7-C8-C9 180°; C8-C9-N10-C11 180° | 0.00
2: C1-O2-C3-C4 -177°; O2-C3-C4-C5 -125°; C4-C5-C6-C7 -180°; C6-C7-C8-C9 180°; C8-C9-N10-C11 -180° | 0.38
3: C1-O2-C3-C4 69°; O2-C3-C4-C5 -122°; C4-C5-C6-C7 180°; C6-C7-C8-C9 -180°; C8-C9-N10-C11 -179° | 1.26
4: C1-O2-C3-C4 75°; O2-C3-C4-C5 117°; C4-C5-C6-C7 -178°; C6-C7-C8-C9 -180°; C8-C9-N10-C11 180° | 1.47
5: C1-O2-C3-C4 81°; O2-C3-C4-C5 10°; C4-C5-C6-C7 -180°; C6-C7-C8-C9 179°; C8-C9-N10-C11 -180° | 1.76